Conformers, calculated (isolated molecules, atoms numbered as in the SMILES, hydrogens last, ±0.4 kJ/mol):

NCc1cccc(CCF)c1

conformer: shape | relative energy (kJ/mol)
- 1: H12-N1-C2-C3 -67°; N1-C2-C3-C4 -41°; C6-C7-C8-C9 -92°; C7-C8-C9-F10 -180° | 0.0
- 2: H12-N1-C2-C3 -58°; N1-C2-C3-C4 90°; C6-C7-C8-C9 89°; C7-C8-C9-F10 180° | 0.1
- 3: H12-N1-C2-C3 58°; N1-C2-C3-C4 88°; C6-C7-C8-C9 -86°; C7-C8-C9-F10 180° | 0.3
- 4: H12-N1-C2-C3 57°; N1-C2-C3-C4 91°; C6-C7-C8-C9 -95°; C7-C8-C9-F10 -65° | 0.8
- 5: H12-N1-C2-C3 66°; N1-C2-C3-C4 -138°; C6-C7-C8-C9 87°; C7-C8-C9-F10 -66° | 1.3

CS(=O)(=O)[C@@H](Br)COC(F)(F)F

- 1: C1-S2-C5-Br6 -53°; S2-C5-C7-O8 -67°; C5-C7-O8-C9 -174°; C7-O8-C9-F10 -59° | 0.0
- 2: C1-S2-C5-Br6 55°; S2-C5-C7-O8 168°; C5-C7-O8-C9 175°; C7-O8-C9-F10 58° | 2.9
- 3: C1-S2-C5-Br6 56°; S2-C5-C7-O8 175°; C5-C7-O8-C9 -97°; C7-O8-C9-F10 57° | 3.6
- 4: C1-S2-C5-Br6 164°; S2-C5-C7-O8 69°; C5-C7-O8-C9 180°; C7-O8-C9-F10 60° | 6.5
- 5: C1-S2-C5-Br6 -56°; S2-C5-C7-O8 173°; C5-C7-O8-C9 -99°; C7-O8-C9-F10 177° | 7.8

O=c1cc(-c2ccc(F)cc2)[nH]c(=O)[nH]1

conformer: shape; relative energy (kJ/mol)
- 1: C3-C4-C5-C6 143°; 0.0
- 2: C3-C4-C5-C6 -179°; 7.3